**Conformers, calculated (gas phase, atoms numbered as in the SMILES, hydrogens last, machine-learned potential, ±0.1 kcal/mol)**

**C=CC/N=C\C=C/c1ccc(Cl)cc1**

conformer: shape, energy above the lowest (kcal/mol)
1: C1-C2-C3-N4 7°; C2-C3-N4-C5 -91°; N4-C5-C6-C7 -165°; C6-C7-C8-C9 -146°, 0.00
2: C1-C2-C3-N4 130°; C2-C3-N4-C5 -91°; N4-C5-C6-C7 -166°; C6-C7-C8-C9 -146°, 0.35
3: C1-C2-C3-N4 -125°; C2-C3-N4-C5 87°; N4-C5-C6-C7 -164°; C6-C7-C8-C9 -145°, 0.81
4: C1-C2-C3-N4 -125°; C2-C3-N4-C5 92°; N4-C5-C6-C7 -164°; C6-C7-C8-C9 -144°, 0.82

**C=CC/N=C\C=C\c1ccc(Cl)cc1**

1: C1-C2-C3-N4 7°; C2-C3-N4-C5 -83°; N4-C5-C6-C7 -179°; C6-C7-C8-C9 -174°, 0.00
2: C1-C2-C3-N4 130°; C2-C3-N4-C5 -85°; N4-C5-C6-C7 -179°; C6-C7-C8-C9 -173°, 0.34
3: C1-C2-C3-N4 0°; C2-C3-N4-C5 -177°; N4-C5-C6-C7 178°; C6-C7-C8-C9 178°, 0.49
4: C1-C2-C3-N4 -120°; C2-C3-N4-C5 -82°; N4-C5-C6-C7 179°; C6-C7-C8-C9 -179°, 0.83

**NC/C=C/C(=O)CC=O**

1: H10-N1-C2-C3 59°; N1-C2-C3-C4 1°; C3-C4-C5-O6 -173°; C4-C5-C7-C8 -81°; C5-C7-C8-O9 113°, 0.00
2: H10-N1-C2-C3 -172°; N1-C2-C3-C4 5°; C3-C4-C5-O6 -173°; C4-C5-C7-C8 -80°; C5-C7-C8-O9 115°, 0.17
3: H10-N1-C2-C3 -63°; N1-C2-C3-C4 -116°; C3-C4-C5-O6 -173°; C4-C5-C7-C8 -80°; C5-C7-C8-O9 113°, 0.37
4: H10-N1-C2-C3 -59°; N1-C2-C3-C4 1°; C3-C4-C5-O6 -178°; C4-C5-C7-C8 -179°; C5-C7-C8-O9 129°, 0.82
5: H10-N1-C2-C3 170°; N1-C2-C3-C4 -4°; C3-C4-C5-O6 -2°; C4-C5-C7-C8 -180°; C5-C7-C8-O9 130°, 0.96

**NC/C=C\C(=O)CC=O**

1: H10-N1-C2-C3 169°; N1-C2-C3-C4 166°; C3-C4-C5-O6 11°; C4-C5-C7-C8 -120°; C5-C7-C8-O9 135°, 0.00
2: H10-N1-C2-C3 -64°; N1-C2-C3-C4 80°; C3-C4-C5-O6 -19°; C4-C5-C7-C8 104°; C5-C7-C8-O9 -123°, 0.05
3: H10-N1-C2-C3 73°; N1-C2-C3-C4 -169°; C3-C4-C5-O6 -9°; C4-C5-C7-C8 180°; C5-C7-C8-O9 129°, 0.07
4: H10-N1-C2-C3 -53°; N1-C2-C3-C4 -79°; C3-C4-C5-O6 17°; C4-C5-C7-C8 -179°; C5-C7-C8-O9 -132°, 0.31
5: H10-N1-C2-C3 75°; N1-C2-C3-C4 -87°; C3-C4-C5-O6 21°; C4-C5-C7-C8 -178°; C5-C7-C8-O9 -128°, 0.38

**O=C(NOC(F)(F)F)N[N+](=O)[O-]**

1: O1-C2-N3-O4 22°; C2-N3-O4-C5 -114°; N3-O4-C5-F6 179°; O1-C2-N9-N10 -154°; C2-N9-N10-O11 -20°; hydrogen bond N3-H···O11 1.94 Å, 0.00
2: O1-C2-N3-O4 156°; C2-N3-O4-C5 127°; N3-O4-C5-F6 -61°; O1-C2-N9-N10 -10°; C2-N9-N10-O11 36°, 3.19
3: O1-C2-N3-O4 -173°; C2-N3-O4-C5 -117°; N3-O4-C5-F6 -180°; O1-C2-N9-N10 109°; C2-N9-N10-O11 -164°, 5.48
4: O1-C2-N3-O4 10°; C2-N3-O4-C5 -113°; N3-O4-C5-F6 178°; O1-C2-N9-N10 -5°; C2-N9-N10-O11 136°, 5.54

**C=C[C@H]([SiH3])O/C=C/C(C)(C)C**

1: C1-C2-C3-Si4 107°; C2-C3-O5-C6 -80°; C3-O5-C6-C7 5°; C6-C7-C8-C9 -121°, 0.00
2: C1-C2-C3-Si4 111°; C2-C3-O5-C6 -159°; C3-O5-C6-C7 -1°; C6-C7-C8-C9 -121°, 1.05
3: C1-C2-C3-Si4 -107°; C2-C3-O5-C6 -68°; C3-O5-C6-C7 -169°; C6-C7-C8-C9 -122°, 1.31
4: C1-C2-C3-Si4 -105°; C2-C3-O5-C6 -66°; C3-O5-C6-C7 159°; C6-C7-C8-C9 -121°, 1.35
5: C1-C2-C3-Si4 -99°; C2-C3-O5-C6 -161°; C3-O5-C6-C7 0°; C6-C7-C8-C9 -123°, 1.44